Calculated vibrations (gas phase, harmonic)

C#CC/C=C(\C)c1ccc(Cl)cc1, C12H11Cl

Vibrational wavenumbers, cm⁻¹: 23, 51, 53, 74, 142, 166, 201, 265, 291, 305, 320, 345, 396, 416, 480, 489, 541, 558, 642, 644, 652, 658, 728, 776, 833, 840, 875, 935, 955, 965, 970, 984, 1032, 1058, 1082, 1120, 1125, 1129, 1203, 1226, 1295, 1297, 1328, 1329, 1383, 1416, 1437, 1475, 1494, 1503, 1532, 1610, 1643, 1707, 2175, 3039, 3041, 3100, 3110, 3150, 3164, 3192, 3194, 3212, 3213, 3464
Zero-point energy: 118.7 kcal/mol
Entropy at 298.15 K (vibrations below 60 cm^-1 counted as 60): 476.2 J/(mol K)
Rotational constants (GHz): 1.846, 0.272, 0.243

C=C(C)/C(C)=C\C#CC, C9H12

Vibrational wavenumbers, cm⁻¹: 26, 47, 79, 104, 181, 209, 220, 256, 278, 306, 348, 425, 449, 457, 568, 594, 715, 748, 828, 852, 924, 962, 1015, 1033, 1053, 1056, 1062, 1073, 1173, 1206, 1278, 1389, 1412, 1419, 1419, 1452, 1484, 1488, 1490, 1492, 1500, 1508, 1660, 1687, 2293, 3031, 3034, 3044, 3092, 3096, 3116, 3119, 3128, 3130, 3148, 3153, 3243
Zero-point energy: 112.3 kcal/mol
Entropy at 298.15 K (vibrations below 60 cm^-1 counted as 60): 433.0 J/(mol K)
Rotational constants (GHz): 2.742, 0.898, 0.735

C=C(C)/C(C)=C\C(=O)O, C7H10O2

Vibrational wavenumbers, cm⁻¹: 34, 85, 141, 161, 189, 206, 233, 245, 308, 405, 455, 561, 580, 620, 668, 720, 760, 765, 878, 910, 948, 962, 1020, 1040, 1070, 1078, 1134, 1185, 1273, 1345, 1404, 1410, 1419, 1449, 1482, 1487, 1492, 1501, 1676, 1713, 1797, 3033, 3034, 3100, 3105, 3133, 3134, 3144, 3194, 3235, 3776
Zero-point energy: 98.2 kcal/mol
Entropy at 298.15 K (vibrations below 60 cm^-1 counted as 60): 409.4 J/(mol K)
Rotational constants (GHz): 2.371, 1.196, 0.950

C=C(C)/C(C)=C/C(F)F, C7H10F2

Vibrational wavenumbers, cm⁻¹: 20, 70, 104, 172, 205, 248, 296, 330, 384, 415, 501, 508, 522, 562, 596, 727, 790, 884, 924, 938, 1002, 1038, 1057, 1071, 1077, 1077, 1163, 1194, 1313, 1370, 1372, 1414, 1432, 1433, 1453, 1493, 1494, 1504, 1516, 1668, 1707, 3040, 3052, 3104, 3112, 3135, 3138, 3162, 3167, 3198, 3252
Zero-point energy: 97.8 kcal/mol
Entropy at 298.15 K (vibrations below 60 cm^-1 counted as 60): 408.0 J/(mol K)
Rotational constants (GHz): 2.872, 0.838, 0.740